## Conformers (computed, isolated molecules, atoms numbered as in the SMILES, hydrogens last, from a machine-learned potential, ±0.4 kJ/mol)

### O=C(CC(F)F)/N=C\O

conformer: shape | energy above the lowest (kJ/mol)
1: O1-C2-C3-C4 132°; C2-C3-C4-F5 -179°; O1-C2-N7-C8 -2°; N7-C8-O9-H14 0°; hydrogen bond O9-H···O1 1.65 Å | 0.0
2: O1-C2-C3-C4 15°; C2-C3-C4-F5 71°; O1-C2-N7-C8 -2°; N7-C8-O9-H14 1°; hydrogen bond O9-H···O1 1.65 Å | 0.6
3: O1-C2-C3-C4 -89°; C2-C3-C4-F5 60°; O1-C2-N7-C8 3°; N7-C8-O9-H14 -1°; hydrogen bond O9-H···O1 1.64 Å | 11.6

### O=C(CC(F)F)/N=C/[N+](=O)[O-]

1: O1-C2-C3-C4 26°; C2-C3-C4-F5 -175°; O1-C2-N7-C8 -64°; N7-C8-N9-O10 1° | 0.0
2: O1-C2-C3-C4 -44°; C2-C3-C4-F5 -66°; O1-C2-N7-C8 69°; N7-C8-N9-O10 -1° | 0.3
3: O1-C2-C3-C4 146°; C2-C3-C4-F5 -56°; O1-C2-N7-C8 -64°; N7-C8-N9-O10 -173° | 0.9
4: O1-C2-C3-C4 119°; C2-C3-C4-F5 73°; O1-C2-N7-C8 -79°; N7-C8-N9-O10 0° | 3.4

### O=C(CC(F)F)/N=C/[SiH3]

1: O1-C2-C3-C4 21°; C2-C3-C4-F5 -172°; O1-C2-N7-C8 -51° | 0.0
2: O1-C2-C3-C4 21°; C2-C3-C4-F5 -173°; O1-C2-N7-C8 -54° | 0.2
3: O1-C2-C3-C4 -142°; C2-C3-C4-F5 60°; O1-C2-N7-C8 49° | 1.8
4: O1-C2-C3-C4 123°; C2-C3-C4-F5 -179°; O1-C2-N7-C8 43° | 4.1
5: O1-C2-C3-C4 -117°; C2-C3-C4-F5 47°; O1-C2-N7-C8 65° | 7.8

### O=C(CC(F)F)/N=C\[SiH3]

1: O1-C2-C3-C4 -21°; C2-C3-C4-F5 173°; O1-C2-N7-C8 39° | 0.0
2: O1-C2-C3-C4 -9°; C2-C3-C4-F5 170°; O1-C2-N7-C8 -31° | 2.1
3: O1-C2-C3-C4 11°; C2-C3-C4-F5 -169°; O1-C2-N7-C8 39° | 2.4
4: O1-C2-C3-C4 96°; C2-C3-C4-F5 -60°; O1-C2-N7-C8 -50° | 9.0

### O=C(CC(F)F)/N=C\c1ccc(C(F)(F)F)cc1

1: O1-C2-C3-C4 18°; C2-C3-C4-F5 71°; O1-C2-N7-C8 -96°; N7-C8-C9-C10 -166°; C11-C12-C13-F14 174° | 0.0
2: O1-C2-C3-C4 20°; C2-C3-C4-F5 70°; O1-C2-N7-C8 -91°; N7-C8-C9-C10 -173°; C11-C12-C13-F14 -61° | 0.1
3: O1-C2-C3-C4 -18°; C2-C3-C4-F5 168°; O1-C2-N7-C8 -95°; N7-C8-C9-C10 -151°; C11-C12-C13-F14 -139° | 4.8
4: O1-C2-C3-C4 -155°; C2-C3-C4-F5 61°; O1-C2-N7-C8 80°; N7-C8-C9-C10 157°; C11-C12-C13-F14 -54° | 5.9
5: O1-C2-C3-C4 -102°; C2-C3-C4-F5 54°; O1-C2-N7-C8 82°; N7-C8-C9-C10 156°; C11-C12-C13-F14 -127° | 9.1

### O=C(CC1CC1)/N=C\C(F)F

1: O1-C2-C3-C4 -18°; C2-C3-C4-C5 -157°; O1-C2-N7-C8 69°; N7-C8-C9-F10 171° | 0.0
2: O1-C2-C3-C4 4°; C2-C3-C4-C5 -157°; O1-C2-N7-C8 -68°; N7-C8-C9-F10 -50° | 1.6
3: O1-C2-C3-C4 132°; C2-C3-C4-C5 154°; O1-C2-N7-C8 -64°; N7-C8-C9-F10 -46° | 2.3
4: O1-C2-C3-C4 50°; C2-C3-C4-C5 156°; O1-C2-N7-C8 71°; N7-C8-C9-F10 48° | 3.8
5: O1-C2-C3-C4 -131°; C2-C3-C4-C5 -160°; O1-C2-N7-C8 -71°; N7-C8-C9-F10 -167° | 5.4